Enthalpies of homolysis, computed (isolated molecules, 298.15 K, from a machine-learned potential, ±2 kJ/mol):

C#Cc1cocc1C(F)(F)F

bond	radicals formed	enthalpy of homolysis (kJ/mol)
C-C	C#Cc1[c]coc1 + F[C](F)F	490
C-F	C#Cc1cocc1[C](F)F + [F]	507
C-H	C#Cc1[c]occ1C(F)(F)F + [H]	508
C-H	C#Cc1co[c]c1C(F)(F)F + [H]	508
C-H	[C]#Cc1cocc1C(F)(F)F + [H]	550
C-C	[C]#C + FC(F)(F)c1[c]coc1	614

O=C(O)CN=CCCc1ccccc1

bond	radicals formed	enthalpy of homolysis (kJ/mol)
C-C	[CH2]C=NCC(=O)O + [CH2]c1ccccc1	282
C-N	[CH2]C(=O)O + [N]=CCCc1ccccc1	298
C-C	O=[C]O + [CH2]N=CCCc1ccccc1	340
C-H	O=C(O)[CH]N=CCCc1ccccc1 + [H]	358
C-H	O=C(O)CN=C[CH]Cc1ccccc1 + [H]	369
C-H	O=C(O)CN=CC[CH]c1ccccc1 + [H]	372
C-C	[CH]=NCC(=O)O + [CH2]Cc1ccccc1	392
C-H	O=C(O)CN=[C]CCc1ccccc1 + [H]	409
C-C	[CH2]CC=NCC(=O)O + [c]1ccccc1	435
C-O	O=[C]CN=CCCc1ccccc1 + [OH]	461
O-H	[O]C(=O)CN=CCCc1ccccc1 + [H]	467
C-H	O=C(O)CN=CCCc1[c]cccc1 + [H]	468
C-H	O=C(O)CN=CCCc1c[c]ccc1 + [H]	471
C-H	O=C(O)CN=CCCc1cc[c]cc1 + [H]	474

COc1ccc(C(O)C(O)CF)cc1

bond	radicals formed	enthalpy of homolysis (kJ/mol)
C-O	[CH3] + [O]c1ccc(C(O)C(O)CF)cc1	271
C-C	COc1ccc([CH]O)cc1 + O[CH]CF	311
C-H	COc1ccc([C](O)C(O)CF)cc1 + [H]	350
C-O	COc1ccc([CH]C(O)CF)cc1 + [OH]	358
C-C	COc1ccc(C(O)[CH]O)cc1 + [CH2]F	373
C-H	COc1ccc(C(O)[C](O)CF)cc1 + [H]	393
C-H	[CH2]Oc1ccc(C(O)C(O)CF)cc1 + [H]	410
C-O	COc1ccc(C(O)[CH]CF)cc1 + [OH]	412
C-C	COc1cc[c]cc1 + O[CH]C(O)CF	420
C-H	COc1ccc(C(O)C(O)[CH]F)cc1 + [H]	425
C-O	C[O] + OC(CF)C(O)c1cc[c]cc1	427
O-H	COc1ccc(C([O])C(O)CF)cc1 + [H]	447
O-H	COc1ccc(C(O)C([O])CF)cc1 + [H]	451
C-H	COc1c[c]c(C(O)C(O)CF)cc1 + [H]	470
C-F	[CH2]C(O)C(O)c1ccc(OC)cc1 + [F]	473
C-H	COc1[c]cc(C(O)C(O)CF)cc1 + [H]	480

CC(=O)NC1CC(CN)OC1=O

bond	radicals formed	enthalpy of homolysis (kJ/mol)
C-H	CC(=O)N[C]1CC(CN)OC1=O + [H]	351
C-C	CC(=O)NC1C[CH]OC1=O + [CH2]N	352
C-N	[CH2]C1CC(NC(C)=O)C(=O)O1 + [NH2]	367
C-C	[CH3] + NCC1CC(N[C]=O)C(=O)O1	375
C-N	CC([NH])=O + NCC1C[CH]C(=O)O1	380
C-H	CC(=O)NC1CC([CH]N)OC1=O + [H]	385
C-N	C[C]=O + [NH]C1CC(CN)OC1=O	404
C-H	CC(=O)NC1C[C](CN)OC1=O + [H]	409
C-H	[CH2]C(=O)NC1CC(CN)OC1=O + [H]	412
N-H	CC(=O)NC1CC(C[NH])OC1=O + [H]	423
C-H	CC(=O)NC1[CH]C(CN)OC1=O + [H]	424
N-H	CC(=O)[N]C1CC(CN)OC1=O + [H]	451